## Acidities (computed, isolated molecules, 298.15 K, ±0.5 kcal/mol)

### N#Cc1cc(S)[nH]n1

ion formed	atom	deprotonation enthalpy (kcal/mol)
N#Cc1cc([S-])[nH]n1	S	319.0
N#Cc1cc(S)[n-]n1	N	329.2

### O=C(O)c1ccc2cc(C3CC3)oc2c1

ion formed	atom	deprotonation enthalpy (kcal/mol)
O=C([O-])c1ccc2cc(C3CC3)oc2c1	O	340.6